Conformers (computed, gas phase, atoms numbered as in the SMILES, hydrogens last, ±0.4 kJ/mol):

CN(C)CC(=O)CN(C)C:

| conformer | shape | relative energy (kJ/mol) |
| --- | --- | --- |
| 1 | C1-N2-C4-C5 72°; N2-C4-C5-O6 -126°; C4-C5-C7-N8 55°; C5-C7-N8-C9 72° | 0.0 |
| 2 | C1-N2-C4-C5 167°; N2-C4-C5-O6 125°; C4-C5-C7-N8 -56°; C5-C7-N8-C9 -71° | 0.0 |
| 3 | C1-N2-C4-C5 168°; N2-C4-C5-O6 0°; C4-C5-C7-N8 43°; C5-C7-N8-C9 -167° | 3.2 |
| 4 | C1-N2-C4-C5 67°; N2-C4-C5-O6 -2°; C4-C5-C7-N8 45°; C5-C7-N8-C9 -168° | 3.6 |
| 5 | C1-N2-C4-C5 -74°; N2-C4-C5-O6 147°; C4-C5-C7-N8 100°; C5-C7-N8-C9 -159° | 4.8 |

CN(C)CC(=O)CON=O:

| conformer | shape | relative energy (kJ/mol) |
| --- | --- | --- |
| 1 | C1-N2-C4-C5 -163°; N2-C4-C5-O6 -126°; C4-C5-C7-O8 32°; C5-C7-O8-N9 -113°; C7-O8-N9-O10 173° | 0.0 |
| 2 | C1-N2-C4-C5 -73°; N2-C4-C5-O6 142°; C4-C5-C7-O8 -167°; C5-C7-O8-N9 -78°; C7-O8-N9-O10 176° | 2.3 |
| 3 | C1-N2-C4-C5 167°; N2-C4-C5-O6 141°; C4-C5-C7-O8 176°; C5-C7-O8-N9 75°; C7-O8-N9-O10 -176° | 2.6 |
| 4 | C1-N2-C4-C5 -160°; N2-C4-C5-O6 -120°; C4-C5-C7-O8 34°; C5-C7-O8-N9 92°; C7-O8-N9-O10 -177° | 8.0 |
| 5 | C1-N2-C4-C5 -70°; N2-C4-C5-O6 3°; C4-C5-C7-O8 -8°; C5-C7-O8-N9 104°; C7-O8-N9-O10 -178° | 9.5 |

CN(C)CC(=O)CS(C)(=O)=O:

| conformer | shape | relative energy (kJ/mol) |
| --- | --- | --- |
| 1 | C1-N2-C4-C5 -72°; N2-C4-C5-O6 134°; C4-C5-C7-S8 -93°; C5-C7-S8-C9 -69° | 0.0 |
| 2 | C1-N2-C4-C5 165°; N2-C4-C5-O6 146°; C4-C5-C7-S8 132°; C5-C7-S8-C9 68° | 3.7 |
| 3 | C1-N2-C4-C5 62°; N2-C4-C5-O6 8°; C4-C5-C7-S8 94°; C5-C7-S8-C9 70° | 6.4 |
| 4 | C1-N2-C4-C5 -79°; N2-C4-C5-O6 129°; C4-C5-C7-S8 -66°; C5-C7-S8-C9 -173° | 11.3 |

CN(C)CC(=O)C[N+](=O)[O-]:

| conformer | shape | relative energy (kJ/mol) |
| --- | --- | --- |
| 1 | C1-N2-C4-C5 -80°; N2-C4-C5-O6 145°; C4-C5-C7-N8 -37°; C5-C7-N8-O9 144° | 0.0 |
| 2 | C1-N2-C4-C5 -73°; N2-C4-C5-O6 145°; C4-C5-C7-N8 -176°; C5-C7-N8-O9 91° | 3.2 |

CN(C)CC(=O)Cc1ccc(C#N)cc1:

| conformer | shape | relative energy (kJ/mol) |
| --- | --- | --- |
| 1 | C1-N2-C4-C5 -72°; N2-C4-C5-O6 140°; C4-C5-C7-C8 -62°; C5-C7-C8-C9 100° | 0.0 |
| 2 | C1-N2-C4-C5 164°; N2-C4-C5-O6 134°; C4-C5-C7-C8 99°; C5-C7-C8-C9 -115° | 1.2 |
| 3 | C1-N2-C4-C5 -74°; N2-C4-C5-O6 133°; C4-C5-C7-C8 101°; C5-C7-C8-C9 66° | 1.3 |
| 4 | C1-N2-C4-C5 -69°; N2-C4-C5-O6 139°; C4-C5-C7-C8 169°; C5-C7-C8-C9 71° | 6.2 |
| 5 | C1-N2-C4-C5 -70°; N2-C4-C5-O6 140°; C4-C5-C7-C8 179°; C5-C7-C8-C9 78° | 6.6 |

CN(C)CC(=O)Cc1cccs1:

| conformer | shape | relative energy (kJ/mol) |
| --- | --- | --- |
| 1 | C1-N2-C4-C5 72°; N2-C4-C5-O6 -138°; C4-C5-C7-C8 60°; C5-C7-C8-C9 89° | 0.0 |
| 2 | C1-N2-C4-C5 72°; N2-C4-C5-O6 -135°; C4-C5-C7-C8 56°; C5-C7-C8-C9 -101° | 1.5 |
| 3 | C1-N2-C4-C5 -71°; N2-C4-C5-O6 135°; C4-C5-C7-C8 -59°; C5-C7-C8-C9 98° | 1.6 |